Conformers (calculated, gas phase, atoms numbered as in the SMILES, hydrogens last, machine-learned potential, ±0.004 eV):

**c1ccc(-c2ccc3c(C4CC4)c[nH]c3c2)cc1**

{"conformer": "1", "shape": "C3-C4-C5-C6 -39°; C8-C9-C10-C11 -146°", "energy_above_the_lowest_ev": 0.000}
{"conformer": "2", "shape": "C3-C4-C5-C6 39°; C8-C9-C10-C11 -35°", "energy_above_the_lowest_ev": 0.024}

**Brc1nc2ccc(Cc3ccccc3)cc2[nH]1**

{"conformer": "1", "shape": "C6-C7-C8-C9 167°; C7-C8-C9-C10 98°", "energy_above_the_lowest_ev": 0.000}
{"conformer": "2", "shape": "C6-C7-C8-C9 -123°; C7-C8-C9-C10 61°", "energy_above_the_lowest_ev": 0.011}
{"conformer": "3", "shape": "C6-C7-C8-C9 -60°; C7-C8-C9-C10 116°", "energy_above_the_lowest_ev": 0.013}
{"conformer": "4", "shape": "C6-C7-C8-C9 65°; C7-C8-C9-C10 65°", "energy_above_the_lowest_ev": 0.015}